Calculated positions (Å), a relaxed molecule. Atoms in the order of the SMILES, hydrogens last

Positions:
C1 -0.048 2.105 -0.559
C2 -0.238 0.998 0.484
C3 0.737 1.223 1.645
C4 -1.660 1.090 1.030
C5 0.045 -0.356 -0.160
C6 -0.908 -1.371 -0.229
C7 -0.614 -2.597 -0.825
C8 0.641 -2.832 -1.364
C9 1.604 -1.829 -1.303
C10 1.307 -0.611 -0.709
H11 -0.246 3.080 -0.109
H12 -0.732 1.967 -1.396
H13 0.968 2.116 -0.950
H14 0.618 0.449 2.403
H15 0.546 2.192 2.111
H16 1.772 1.210 1.307
H17 -1.843 0.342 1.801
H18 -2.403 0.965 0.242
H19 -1.811 2.073 1.477
H20 -1.896 -1.219 0.180
H21 -1.372 -3.366 -0.863
H22 0.871 -3.782 -1.826
H23 2.590 -1.997 -1.716
H24 2.072 0.153 -0.673

SMILES: CC(C)(C)c1ccccc1